**Computed deprotonation enthalpies of O=C(OC=NO)C(Cl)n1nnnc1Br (gas phase, 298.15 K, from a machine-learned potential, ±2 kJ/mol)**

ion formed,atom,deprotonation enthalpy (kJ/mol)
O=C(OC=NO)[C-](Cl)n1nnnc1Br,C,1353.0
O=C(OC=N[O-])C(Cl)n1nnnc1Br,O,1425.3